**Bond dissociation enthalpy by substituent, computed (isolated molecules, 298.15 K, machine-learned potential, ±0.6 kcal/mol)**

substituent: molecule | product | bond dissociation enthalpy (kcal/mol)
- methoxy: COC(NC(=O)c1ccccc1)S(C)(=O)=O | COC(NC(=O)c1[c]cccc1)S(C)(=O)=O + [H] | 110.1
- acetamido: CC(=O)NC(NC(=O)c1ccccc1)S(C)(=O)=O | CC(=O)NC(NC(=O)c1[c]cccc1)S(C)(=O)=O + [H] | 112.0
- carboxy: CS(=O)(=O)C(NC(=O)c1ccccc1)C(=O)O | CS(=O)(=O)C(NC(=O)c1[c]cccc1)C(=O)O + [H] | 113.3
- methyl: CC(NC(=O)c1ccccc1)S(C)(=O)=O | CC(NC(=O)c1[c]cccc1)S(C)(=O)=O + [H] | 111.0
- mercapto: CS(=O)(=O)C(S)NC(=O)c1ccccc1 | CS(=O)(=O)C(S)NC(=O)c1[c]cccc1 + [H] | 111.6
- acetyl: CC(=O)C(NC(=O)c1ccccc1)S(C)(=O)=O | CC(=O)C(NC(=O)c1[c]cccc1)S(C)(=O)=O + [H] | 111.5
- methylthio: CSC(NC(=O)c1ccccc1)S(C)(=O)=O | CSC(NC(=O)c1[c]cccc1)S(C)(=O)=O + [H] | 111.1
- H: CS(=O)(=O)CNC(=O)c1ccccc1 | CS(=O)(=O)CNC(=O)c1[c]cccc1 + [H] | 111.0
- aminomethyl: CS(=O)(=O)C(CN)NC(=O)c1ccccc1 | CS(=O)(=O)C(CN)NC(=O)c1[c]cccc1 + [H] | 114.6
- ethyl: CCC(NC(=O)c1ccccc1)S(C)(=O)=O | CCC(NC(=O)c1[c]cccc1)S(C)(=O)=O + [H] | 112.4
- methylsulfonyl: CS(=O)(=O)C(NC(=O)c1ccccc1)S(C)(=O)=O | CS(=O)(=O)C(NC(=O)c1[c]cccc1)S(C)(=O)=O + [H] | 111.6
- isopropyl: CC(C)C(NC(=O)c1ccccc1)S(C)(=O)=O | CC(C)C(NC(=O)c1[c]cccc1)S(C)(=O)=O + [H] | 111.0

- ethyl: CCCNC(=O)OCC(N)=O | CCC[NH] + NC(=O)CO[C]=O | 103.1
- hydroxymethyl: NC(=O)COC(=O)NCCO | NC(=O)CO[C]=O + [NH]CCO | 102.0
- benzyl: NC(=O)COC(=O)NCCc1ccccc1 | NC(=O)CO[C]=O + [NH]CCc1ccccc1 | 104.1
- acetyl: CC(=O)CNC(=O)OCC(N)=O | CC(=O)C[NH] + NC(=O)CO[C]=O | 104.3
- ethynyl: C#CCNC(=O)OCC(N)=O | C#CC[NH] + NC(=O)CO[C]=O | 102.3
- dimethylamino: CN(C)CNC(=O)OCC(N)=O | CN(C)C[NH] + NC(=O)CO[C]=O | 103.8
- hydroxy: NC(=O)COC(=O)NCO | NC(=O)CO[C]=O + [NH]CO | 103.6
- isopropyl: CC(C)CNC(=O)OCC(N)=O | CC(C)C[NH] + NC(=O)CO[C]=O | 103.2
- carboxy: NC(=O)COC(=O)NCC(=O)O | NC(=O)CO[C]=O + [NH]CC(=O)O | 103.6
- methoxy: COCNC(=O)OCC(N)=O | COC[NH] + NC(=O)CO[C]=O | 103.3
- methylsulfonyl: CS(=O)(=O)CNC(=O)OCC(N)=O | CS(=O)(=O)C[NH] + NC(=O)CO[C]=O | 102.7
- aminomethyl: NCCNC(=O)OCC(N)=O | [NH]CCN + NC(=O)CO[C]=O | 103.7